**Calculated conformers of CS(=O)(=O)[C@@H]1CC[C@H]1C#N (isolated molecules, atoms numbered as in the SMILES, hydrogens last, machine-learned potential, ±0.1 kcal/mol)**

| conformer | shape | relative energy (kcal/mol) |
| --- | --- | --- |
| 1 | C1-S2-C5-C6 177° | 0.00 |
| 2 | C1-S2-C5-C6 -72° | 1.58 |
| 3 | C1-S2-C5-C6 176° | 1.61 |
| 4 | C1-S2-C5-C6 52° | 4.07 |
| 5 | C1-S2-C5-C6 48° | 4.45 |